Vibrations (calculated, isolated molecules, harmonic):

CNc1ccncc1CN, C7H11N3

Vibrational wavenumbers, cm⁻¹: 111, 127, 153, 211, 213, 268, 284, 321, 370, 453, 485, 538, 589, 636, 702, 765, 797, 831, 859, 878, 945, 992, 1011, 1041, 1085, 1098, 1152, 1166, 1175, 1222, 1231, 1286, 1298, 1353, 1368, 1423, 1456, 1471, 1497, 1502, 1512, 1529, 1565, 1635, 1650, 1654, 3002, 3012, 3056, 3082, 3140, 3146, 3166, 3213, 3499, 3514, 3587
Zero-point energy: 113.4 kcal/mol
Entropy at 298.15 K (vibrations below 60 cm^-1 counted as 60): 392.5 J/(mol K)
Rotational constants (GHz): 1.675, 1.349, 0.783

FCc1cccc(/C=C\S)c1, C9H9FS

Vibrational wavenumbers, cm⁻¹: 13, 33, 89, 158, 182, 219, 227, 269, 388, 415, 459, 469, 553, 603, 666, 692, 720, 725, 799, 811, 902, 928, 939, 950, 998, 1001, 1016, 1042, 1078, 1116, 1177, 1190, 1230, 1259, 1277, 1327, 1353, 1392, 1408, 1480, 1512, 1522, 1628, 1654, 1657, 2721, 3052, 3105, 3159, 3177, 3180, 3195, 3203, 3211
Zero-point energy: 96.5 kcal/mol
Entropy at 298.15 K (vibrations below 60 cm^-1 counted as 60): 430.0 J/(mol K)
Rotational constants (GHz): 1.490, 0.572, 0.425